Electron affinities of radicals (computed, isolated molecules, 298.15 K, from a machine-learned potential, ±0.5 kcal/mol)

radical              anion                 electron affinity (kcal/mol)
[NH]c1ccc(C=CCO)cc1  [NH-]c1ccc(C=CCO)cc1  46.4
Nc1ccc(C=CC[O])cc1   Nc1ccc(C=CC[O-])cc1   47.6